Calculated isomers (gas phase, 298.15 K)

**C6H13NO3 (±0.009 eV)**

| isomer | ΔH relative to the lowest isomer listed (eV) |
| --- | --- |
| CCO[C@@H]1CO[C@H](NO)C1 | 0.000 |
| CCO[C@@H]1CO[C@@H](NO)C1 | 0.003 |

**C4H8N2S2 (±0.016 eV)**

| isomer | ΔH relative to the lowest isomer listed (eV) |
| --- | --- |
| CS[C@@](N)(C#N)CS | 0.000 |
| C=CNC(=S)NSC | 0.163 |
| C=C(C)NC(=S)NS | 0.246 |

**C12H13NO3 (±0.03 eV)**

| isomer | ΔH relative to the lowest isomer listed (eV) |
| --- | --- |
| C=C(C)CC(=O)OC(=O)Cc1ccncc1 | 0.000 |
| C=C[C@@H](C=O)OC(=O)Cc1ccc(N)cc1 | 0.465 |
| CC#CN[C@@H](C(=O)O)c1ccc(OC)cc1 | 1.707 |
| CC(=O)C[C@@H]1C[C@@H]1c1ccc([N+](=O)[O-])cc1 | 3.136 |

**C5H8FNO2 (±0.008 eV)**

| isomer | ΔH relative to the lowest isomer listed (eV) |
| --- | --- |
| NC[C@@H]1C[C@@H](F)C(=O)O1 | 0.000 |
| NC[C@@H]1C[C@H](F)C(=O)O1 | 0.023 |

**C13H15ClO2 (±0.011 eV)**

| isomer | ΔH relative to the lowest isomer listed (eV) |
| --- | --- |
| C=CO[C@@H](/C=C/CCO)c1ccc(Cl)cc1 | 0.000 |
| C=CO[C@@H](/C=C\CCO)c1ccc(Cl)cc1 | 0.009 |

**C7H11FO (±0.008 eV)**

| isomer | ΔH relative to the lowest isomer listed (eV) |
| --- | --- |
| C=CC[C@@H](F)C[C@@H]1CO1 | 0.000 |
| C=CC[C@@H](F)C[C@H]1CO1 | 0.000 |

**C11H21N2P (±0.03 eV)**

| isomer | ΔH relative to the lowest isomer listed (eV) |
| --- | --- |
| CN(C)[C@@H]1CC[C@@H](C#N)[C@@H](P(C)C)C1 | 0.000 |
| CC(C)n1cccc1[P@@](C)CN(C)C | 0.280 |

**C13H23N (±0.01 eV)**

| isomer | ΔH relative to the lowest isomer listed (eV) |
| --- | --- |
| C1CC[C@@]23CCNC[C@@H]2CCC[C@H]3C1 | 0.000 |
| C1CC[C@@]23CCNC[C@H]2CCC[C@H]3C1 | 0.152 |
| C1CC[C@@]23CCNC[C@@H]2CCC[C@@H]3C1 | 0.180 |
| C1CC[C@@]23CCNC[C@H]2CCC[C@@H]3C1 | 0.484 |